## Bond dissociation enthalpies, calculated (isolated molecules, 298.15 K, ±3 kJ/mol)

### CC(=O)NC1CCC(CN)C1

bond: radicals formed, bond dissociation enthalpy (kJ/mol)
C-C: [CH3] + NCC1CCC(N[C]=O)C1, 366.6
C-N: C[C]=O + [NH]C1CCC(CN)C1, 415.1
C-N: CC([NH])=O + NCC1C[CH]CC1, 403.4
C-C: CC(=O)NC1C[CH]CC1 + [CH2]N, 342.3
C-N: [CH2]C1CCC(NC(C)=O)C1 + [NH2], 371.7
C-H: [CH2]C(=O)NC1CCC(CN)C1 + [H], 424.3
N-H: CC(=O)[N]C1CCC(CN)C1 + [H], 458.2
C-H: CC(=O)N[C]1CCC(CN)C1 + [H], 397.7
C-H: CC(=O)NC1[CH]CC(CN)C1 + [H], 418.2
C-H: CC(=O)NC1C[CH]C(CN)C1 + [H], 404.4
C-H: CC(=O)NC1CC[C](CN)C1 + [H], 405.2
C-H: CC(=O)NC1CCC([CH]N)C1 + [H], 393.4
N-H: CC(=O)NC1CCC(C[NH])C1 + [H], 413.0
C-H: CC(=O)NC1[CH]C(CN)CC1 + [H], 413.4

### COC(=O)c1ccc2cc(C(N)=O)oc2c1

C-O: [CH3] + NC(=O)c1cc2ccc(C([O])=O)cc2o1, 367.8
C-O: C[O] + NC(=O)c1cc2ccc([C]=O)cc2o1, 421.4
C-C: CO[C]=O + NC(=O)c1cc2cc[c]cc2o1, 453.1
C-C: COC(=O)c1ccc2c[c]oc2c1 + N[C]=O, 457.0
C-N: COC(=O)c1ccc2cc([C]=O)oc2c1 + [NH2], 425.6
C-H: [CH2]OC(=O)c1ccc2cc(C(N)=O)oc2c1 + [H], 415.5
C-H: COC(=O)c1[c]cc2cc(C(N)=O)oc2c1 + [H], 478.3
C-H: COC(=O)c1c[c]c2cc(C(N)=O)oc2c1 + [H], 477.1
C-H: COC(=O)c1ccc2[c]c(C(N)=O)oc2c1 + [H], 509.4
N-H: COC(=O)c1ccc2cc(C([NH])=O)oc2c1 + [H], 476.5
C-H: COC(=O)c1[c]c2oc(C(N)=O)cc2cc1 + [H], 485.9

### O=C(c1ncsn1)C(CCc1cnncc1C(F)F)c1ncn[nH]1

C-C: O=[C]C(CCc1cnncc1C(F)F)c1ncn[nH]1 + [c]1ncsn1, 422.7
C-C: O=[C]c1ncsn1 + FC(F)c1cnncc1CC[CH]c1ncn[nH]1, 330.5
C-C: O=C([CH]c1ncn[nH]1)c1ncsn1 + [CH2]Cc1cnncc1C(F)F, 316.7
C-C: [CH2]C(C(=O)c1ncsn1)c1ncn[nH]1 + [CH2]c1cnncc1C(F)F, 346.9
C-C: [CH2]CC(C(=O)c1ncsn1)c1ncn[nH]1 + FC(F)c1[c]cnnc1, 448.1
C-C: O=C(c1ncsn1)C(CCc1[c]cnnc1)c1ncn[nH]1 + F[CH]F, 438.3
C-F: O=C(c1ncsn1)C(CCc1cnncc1[CH]F)c1ncn[nH]1 + [F], 457.9
C-C: O=C([CH]CCc1cnncc1C(F)F)c1ncsn1 + [c]1ncn[nH]1, 441.6
C-H: O=C(c1n[c]sn1)C(CCc1cnncc1C(F)F)c1ncn[nH]1 + [H], 473.4
C-H: O=C([C](CCc1cnncc1C(F)F)c1ncn[nH]1)c1ncsn1 + [H], 348.6
C-H: O=C(c1ncsn1)C([CH]Cc1cnncc1C(F)F)c1ncn[nH]1 + [H], 414.9
C-H: O=C(c1ncsn1)C(C[CH]c1cnncc1C(F)F)c1ncn[nH]1 + [H], 381.2
C-H: O=C(c1ncsn1)C(CCc1[c]nncc1C(F)F)c1ncn[nH]1 + [H], 450.9
C-H: O=C(c1ncsn1)C(CCc1cnn[c]c1C(F)F)c1ncn[nH]1 + [H], 459.8
C-H: O=C(c1ncsn1)C(CCc1cnncc1[C](F)F)c1ncn[nH]1 + [H], 396.5
C-H: O=C(c1ncsn1)C(CCc1cnncc1C(F)F)c1n[c]n[nH]1 + [H], 498.6
N-H: O=C(c1ncsn1)C(CCc1cnncc1C(F)F)C1=NC=N[N]1 + [H], 467.5

### CC(C)CNS(=O)(=O)c1cccc(N)c1

C-C: [CH3] + C[CH]CNS(=O)(=O)c1cccc(N)c1, 373.0
C-C: C[CH]C + [CH2]NS(=O)(=O)c1cccc(N)c1, 352.7
C-N: [CH2]C(C)C + [NH]S(=O)(=O)c1cccc(N)c1, 378.8
N-S: CC(C)C[NH] + Nc1cccc([S](=O)=O)c1, 311.2
C-S: CC(C)CN[S](=O)=O + Nc1c[c]ccc1, 356.6
C-N: CC(C)CNS(=O)(=O)c1c[c]ccc1 + [NH2], 440.5
C-H: [CH2]C(C)CNS(=O)(=O)c1cccc(N)c1 + [H], 425.0
C-H: C[C](C)CNS(=O)(=O)c1cccc(N)c1 + [H], 407.2
C-H: CC(C)[CH]NS(=O)(=O)c1cccc(N)c1 + [H], 397.7
N-H: CC(C)C[N]S(=O)(=O)c1cccc(N)c1 + [H], 421.3
C-H: CC(C)CNS(=O)(=O)c1[c]ccc(N)c1 + [H], 482.2
C-H: CC(C)CNS(=O)(=O)c1c[c]cc(N)c1 + [H], 472.2
C-H: CC(C)CNS(=O)(=O)c1cc[c]c(N)c1 + [H], 475.1
N-H: CC(C)CNS(=O)(=O)c1cccc([NH])c1 + [H], 387.3
C-H: CC(C)CNS(=O)(=O)c1[c]c(N)ccc1 + [H], 480.6